**Computed isomers (gas phase, 298.15 K)**

**C13H17NO (±1 kJ/mol)**

isomer                      ΔH relative to the lowest isomer listed (kJ/mol)
CC(C)(C)/C=C/C=N/Oc1ccccc1  0.0
CC(C)(C)/C=C/C=N\Oc1ccccc1  2.6
CC(C)(C)/C=C\C=N\Oc1ccccc1  19.0
CC(C)(C)/C=C\C=N/Oc1ccccc1  23.7

**C11H16BrNO2S (±3 kJ/mol)**

isomer                           ΔH relative to the lowest isomer listed (kJ/mol)
CC(C)(C)c1cccc(S(=O)(=O)NCBr)c1  0.0
CC(C)(C)CNS(=O)(=O)c1cccc(Br)c1  6.2

**C12H20N4OS (±3 kJ/mol)**

isomer                                ΔH relative to the lowest isomer listed (kJ/mol)
Nc1c[nH]nc1CC[C@@]12CCS[C@@H]1CNCOC2  0.0
O/N=C/n1ncnc1CSC1CCCCCCC1             133.1

**C6H5NO2 (±1.7 kJ/mol)**

isomer                 ΔH relative to the lowest isomer listed (kJ/mol)
O=Cc1ccnc(O)c1         0.0
O=Cc1ccc(C=O)[nH]1     27.1
C#C[C@@H](CC#N)C(=O)O  144.5
C#CCOC(=O)CC#N         197.2
CC#CC#CC[N+](=O)[O-]   565.7
C#CCC#CC[N+](=O)[O-]   606.8

**C5H7BrO (±0.7 kJ/mol)**

isomer                ΔH relative to the lowest isomer listed (kJ/mol)
C/C(Br)=C/[C@@H]1CO1  0.0
C/C(Br)=C\[C@@H]1CO1  10.5

**C4H7NO2 (±0.7 kJ/mol)**

isomer       ΔH relative to the lowest isomer listed (kJ/mol)
C/C=C/CON=O  0.0
C/C=C\CON=O  6.5

**C19H34N4Si (±1.4 kJ/mol)**

isomer                                                    ΔH relative to the lowest isomer listed (kJ/mol)
C=Cc1nccc(C[C@@H](C[C@@H]2CN(C(C)(C)C)CN2)[Si](C)(C)C)n1  0.0
C=Cc1nccc(C[C@@H](C[C@H]2CN(C(C)(C)C)CN2)[Si](C)(C)C)n1   3.2

**C4H3FO (±0.7 kJ/mol)**

isomer               ΔH relative to the lowest isomer listed (kJ/mol)
C#C[C@@H]1O[C@H]1F   0.0
C#C[C@@H]1O[C@@H]1F  4.3